**Conformers of CCNC(=S)N[N+](=O)[O-] (computed, gas phase, atoms numbered as in the SMILES, hydrogens last, from a machine-learned potential, ±0.4 kJ/mol)**

conformer: shape, relative energy (kJ/mol)
1: C1-C2-N3-C4 -85°; C2-N3-C4-S5 -1°; N3-C4-N6-N7 10°; C4-N6-N7-O8 -11°; hydrogen bond N3-H···O8 1.88 Å, 0.0
2: C1-C2-N3-C4 -179°; C2-N3-C4-S5 0°; N3-C4-N6-N7 -10°; C4-N6-N7-O8 10°; hydrogen bond N3-H···O8 1.90 Å, 0.2
3: C1-C2-N3-C4 133°; C2-N3-C4-S5 -167°; N3-C4-N6-N7 68°; C4-N6-N7-O8 155°, 24.1
4: C1-C2-N3-C4 132°; C2-N3-C4-S5 165°; N3-C4-N6-N7 -69°; C4-N6-N7-O8 29°, 25.8